Geometry and vibrations of Nc1oc(NS(=O)(=O)c2ccncn2)nc1[C@H](O)C1CCC1, C12H15N5O4S, computed (isolated molecules, Å, at the energy minimum)

37
Nc1oc(NS(=O)(=O)c2ccncn2)nc1[C@H](O)C1CCC1
N -2.41 -0.82 -2.76
C -2.11 -0.56 -1.44
O -2.34 -1.58 -0.54
C -1.84 -1.10 0.62
N -1.97 -1.94 1.71
S -1.31 -1.51 3.16
O -1.92 -0.31 3.62
O -1.33 -2.71 3.93
C 0.38 -1.12 2.76
C 0.97 0.04 3.22
C 2.30 0.22 2.87
N 2.96 -0.66 2.12
C 2.28 -1.73 1.72
N 1.01 -2.02 2.00
N -1.32 0.07 0.57
C -1.50 0.45 -0.77
C -1.01 1.77 -1.29
O -1.76 2.15 -2.45
C 0.44 1.75 -1.71
C 0.94 0.69 -2.72
C 2.27 0.63 -1.92
C 1.51 1.24 -0.72
H -3.33 -1.22 -2.88
H -2.29 0.01 -3.31
H -1.83 -2.93 1.52
H 0.41 0.76 3.81
H 2.85 1.09 3.19
H 2.81 -2.45 1.10
H -1.13 2.51 -0.50
H -2.65 2.36 -2.16
H 0.70 2.75 -2.06
H 0.38 -0.24 -2.62
H 0.99 0.98 -3.77
H 2.73 -0.34 -1.78
H 3.00 1.33 -2.32
H 1.10 0.46 -0.07
H 2.03 1.98 -0.10

Frequencies (harmonic, cm-1): 12, 32, 45, 48, 69, 72, 84, 118, 151, 162, 179, 213, 215, 228, 258, 271, 284, 302, 327, 352, 362, 379, 385, 425, 443, 478, 508, 515, 543, 584, 612, 640, 675, 696, 703, 722, 754, 760, 780, 784, 799, 802, 847, 859, 902, 912, 939, 963, 979, 981, 1005, 1020, 1028, 1040, 1057, 1074, 1087, 1110, 1145, 1154, 1177, 1197, 1213, 1219, 1236, 1240, 1252, 1257, 1262, 1267, 1276, 1299, 1309, 1320, 1350, 1380, 1406, 1416, 1428, 1450, 1483, 1486, 1487, 1491, 1518, 1599, 1613, 1636, 1667, 1732, 3018, 3059, 3064, 3066, 3069, 3115, 3124, 3135, 3187, 3200, 3236, 3525, 3573, 3625, 3828
Zero-point energy: 179.2 kcal/mol
Entropy at 298.15 K (vibrations below 60 cm^-1 counted as 60): 612.4 J/(mol K)
Rotational constants (GHz): 0.391, 0.227, 0.171